Enthalpies of isomers of C16H22O, computed (gas phase, 298.15 K, from a machine-learned potential, ±3 kJ/mol):

isomer: enthalpy above the lowest of these (kJ/mol)
C=CO[C@@H](/C=C/Cc1ccccc1)C(C)(C)C: 1.4
C=C[C@@H](O/C=C\Cc1ccccc1)C(C)(C)C: 7.9
C=C(CO/C=C/C(C)(C)C)c1ccc(C)cc1: 0.0